Calculated reaction thermochemistry (isolated molecules, 298.15 K, ±0.4 kcal/mol):

reaction: reaction enthalpy (kcal/mol)
[SiH3]CO[SiH3] + ClCl ⇌ [SiH3]OC([SiH3])Cl + Cl: -31.4